Computed geometry and vibrations of O=C(O)c1ncccc1F, C6H4FNO2 (gas phase, Å, at the energy minimum):

Vibrational wavenumbers, cm⁻¹: 70, 131, 203, 260, 349, 401, 447, 544, 544, 578, 643, 698, 741, 766, 820, 826, 876, 955, 1002, 1076, 1115, 1144, 1217, 1270, 1306, 1320, 1411, 1484, 1503, 1631, 1640, 1842, 3196, 3212, 3225, 3613
Zero-point energy: 2.607 eV
Entropy at 298.15 K (vibrations below 60 cm^-1 counted as 60): 367.1 J/(mol K)
Rotational constants (GHz): 2.264, 1.282, 0.818

14
O=C(O)c1ncccc1F C6H4FNO2
N -0.5033 0.9134 -0.5063
C 1.0807 -1.3624 -0.5297
O -1.7178 1.8734 1.5809
C 0.0669 0.4984 -1.6327
C -0.3081 0.2250 0.6248
H -0.1242 1.0917 -2.5155
H -1.6055 2.0553 0.6312
H 1.3114 -0.9449 -2.6249
H 1.6905 -2.2533 -0.5077
F 0.6839 -1.6077 1.7528
C -1.0007 0.7765 1.8432
C 0.8675 -0.6374 -1.6903
O -0.9245 0.2907 2.9356
C 0.4834 -0.9189 0.6388